Reaction enthalpies from bond strengths, calculated (gas phase, 298.15 K, bond dissociation enthalpies in kJ/mol, ±3 kJ/mol)

NCc1ccc(Sc2cncc(S)c2)cc1Br + chloromethane (CCl) → methane (C) + NCc1c(Cl)cc(Sc2cncc(S)c2)cc1Br
Broken: H-C in NCc1ccc(Sc2cncc(S)c2)cc1Br 471, C-Cl in chloromethane (CCl) 350
Formed: H-C in methane (C) 438, C-Cl in NCc1c(Cl)cc(Sc2cncc(S)c2)cc1Br 399
ΔH = 821 - 837 = -16 kJ/mol